# Bonds broken and formed, computed (gas phase, 298.15 K, bond dissociation enthalpies in kJ/mol, machine-learned potential, ±2 kJ/mol)

C=CCC(=O)C=CC(O)C(=C)C + hydrogen chloride (Cl) → vinyl chloride (C=CCl) + C=C(C)C(O)C=CC(C)=O; broken C-C in C=CCC(=O)C=CC(O)C(=C)C 393, Cl-H in hydrogen chloride (Cl) 431; formed C-Cl in vinyl chloride (C=CCl) 396, C-H in C=C(C)C(O)C=CC(C)=O 401; ΔH 824 - 797 = 27 kJ/mol

CSc1ncc(O)cn1 + hydrogen chloride (Cl) → CSc1ncc(O)c(Cl)n1 + hydrogen ([H][H]); broken C-H in CSc1ncc(O)cn1 441, Cl-H in hydrogen chloride (Cl) 431; formed C-Cl in CSc1ncc(O)c(Cl)n1 389, H-H in hydrogen ([H][H]) 435; ΔH 872 - 824 = 48 kJ/mol

CN(C)C=CCC(N)=O + hydrogen ([H][H]) → C=CN(C)C + acetamide (CC(N)=O); broken C-C in CN(C)C=CCC(N)=O 415, H-H in hydrogen ([H][H]) 435; formed C-H in C=CN(C)C 471, C-H in acetamide (CC(N)=O) 412; ΔH 850 - 883 = -33 kJ/mol